Relaxed molecules, computed positions (Å). Atoms in no particular order

25
C10H11NO3
O -5.038 -1.255 0.398
C -0.174 -0.694 -0.131
O -4.883 0.678 -0.567
H 0.855 1.501 1.007
N -4.395 -0.338 -0.093
C 3.673 -0.197 0.007
C 2.206 0.084 0.127
H 4.169 -0.083 0.973
C 1.287 -0.857 -0.141
H 3.859 -1.203 -0.362
H 1.907 3.244 -0.256
C -2.178 0.575 -0.630
H -0.506 -2.632 0.732
C 1.853 1.474 0.568
C -2.934 -0.464 -0.112
C -2.356 -1.625 0.380
H 1.642 -1.853 -0.384
H -0.191 1.241 -1.067
C -0.796 0.454 -0.640
O 1.930 2.337 -0.567
H -2.983 -2.412 0.767
C -0.975 -1.733 0.356
H 4.131 0.517 -0.678
H 2.571 1.793 1.329
H -2.672 1.450 -1.023

Bonds of each atom but hydrogen, with their lengths:
O1: N5 1.223
C2: C9 1.470, C19 1.401, C22 1.399
O3: N5 1.223
N5: O1 1.223, O3 1.223, C15 1.467
C6: C7 1.498, H8 1.092, H10 1.088, H23 1.090
C7: C6 1.498, C9 1.342, C14 1.500
C9: C2 1.470, C7 1.342, H17 1.085
C12: C15 1.385, C19 1.387, H25 1.079
C14: H4 1.091, C7 1.500, O20 1.428, H24 1.094
C15: N5 1.467, C12 1.385, C16 1.387
C16: C15 1.387, H21 1.078, C22 1.385
C19: C2 1.401, C12 1.387, H18 1.081
O20: H11 0.959, C14 1.428
C22: C2 1.399, H13 1.081, C16 1.385

Double bonds: O1=N5, C7=C9
Aromatic bonds: C2:C19, C2:C22, C12:C15, C12:C19, C15:C16, C16:C22

SMILES: C/C(=C/c1ccc([N+](=O)[O-])cc1)CO

Atoms in the order of the SMILES: C6, C7, C9, C2, C19, C12, C15, N5, O1, O3, C16, C22, C14, O20


12
C3H5NO3
C 0.214 -1.058 -0.756
H 1.107 1.176 1.737
O -1.924 0.748 -0.564
C 1.285 0.326 1.086
O 1.187 -1.760 -0.707
H 1.453 -0.571 1.677
H -1.468 -0.623 -1.498
O -0.776 -1.291 -1.617
N -0.843 0.974 0.304
H -2.530 1.457 -0.341
H 2.184 0.491 0.493
C 0.112 0.129 0.184

Bonds of each atom but hydrogen, with their lengths:
C1: O5 1.201, O8 1.333, C12 1.518
O3: N9 1.405, H10 0.959
C4: H2 1.085, H6 1.087, H11 1.090, C12 1.493
O5: C1 1.201
O8: C1 1.333, H7 0.969
N9: O3 1.405, C12 1.281
C12: C1 1.518, C4 1.493, N9 1.281

Double bonds: C1=O5, N9=C12

SMILES: C/C(=N/O)C(=O)O

Atoms in the order of the SMILES: C4, C12, N9, O3, C1, O5, O8


25
C9H16
H 1.812 -0.802 0.923
H 1.441 -2.130 -1.296
C -1.603 -0.808 -0.292
H 0.282 -1.418 -2.407
C 1.376 0.110 0.513
H 1.948 0.253 -1.597
C 1.082 -0.017 -0.992
H -0.978 -2.804 -0.851
C -0.084 0.960 -1.165
H -1.763 1.287 0.211
H 0.870 1.736 2.728
H 2.094 0.915 0.683
H -2.198 -0.727 -1.207
C -0.534 -1.887 -0.461
C -0.977 0.556 0.010
H -0.846 2.024 2.431
C 0.105 1.784 1.954
H -0.126 -2.140 0.521
H 0.258 1.992 -1.060
H 0.363 2.607 1.284
H -0.583 0.863 -2.131
C 0.611 -1.424 -1.364
H -2.289 -1.092 0.509
C 0.022 0.473 1.184
H -0.285 -0.315 1.876

Bonds of each atom but hydrogen, with their lengths:
C3: H13 1.094, C14 1.528, C15 1.531, H23 1.092
C5: H1 1.091, C7 1.539, H12 1.092, C24 1.554
C7: C5 1.539, H6 1.090, C9 1.531, C22 1.530
C9: C7 1.531, C15 1.530, H19 1.092, H21 1.092
C14: C3 1.528, H8 1.091, H18 1.093, C22 1.530
C15: C3 1.531, C9 1.530, H10 1.092, C24 1.544
C17: H11 1.089, H16 1.091, H20 1.092, C24 1.523
C22: H2 1.092, H4 1.094, C7 1.530, C14 1.530
C24: C5 1.554, C15 1.544, C17 1.523, H25 1.093

SMILES: C[C@@H]1C[C@H]2CCC[C@@H]1C2

Atoms in the order of the SMILES: C17, C24, C5, C7, C22, C14, C3, C15, C9


19
C6H10F2O
H -0.194 1.794 0.135
H -1.363 -1.859 -0.610
H 0.138 0.494 -1.923
C -0.780 -0.951 -0.539
F -1.499 1.285 1.547
H 2.067 -0.116 2.123
F -2.014 2.558 -0.152
C 2.392 -0.098 1.080
C -1.235 1.503 0.223
C -1.605 0.306 -0.579
H 3.012 0.777 0.911
C -0.758 -0.085 -1.762
H -2.675 0.179 -0.664
H 0.118 -1.218 1.386
C 0.428 -1.112 0.340
O 1.288 -0.003 0.207
H -1.260 -0.427 -2.654
H 0.963 -2.027 0.055
H 2.978 -0.999 0.875

Bonds of each atom but hydrogen, with their lengths:
C4: H2 1.081, C10 1.504, C12 1.499, C15 1.503
F5: C9 1.368
F7: C9 1.364
C8: H6 1.093, H11 1.086, O16 1.411, H19 1.094
C9: H1 1.084, F5 1.368, F7 1.364, C10 1.488
C10: C4 1.504, C9 1.488, C12 1.507, H13 1.081
C12: H3 1.079, C4 1.499, C10 1.507, H17 1.079
C15: C4 1.503, H14 1.096, O16 1.410, H18 1.098
O16: C8 1.411, C15 1.410

SMILES: COC[C@@H]1C[C@@H]1C(F)F

Atoms in the order of the SMILES: C8, O16, C15, C4, C12, C10, C9, F5, F7


13
C5H5ClN2
H 0.597 -0.212 -1.774
N 1.484 -0.106 2.624
H -1.346 -0.862 0.637
H 2.108 -0.314 -0.842
C 0.398 0.371 0.287
C 1.013 0.100 1.590
N -2.230 0.796 -1.896
C -1.770 0.517 -0.874
Cl 0.760 -2.209 -0.556
H -1.527 0.804 1.182
C -1.124 0.174 0.392
C 1.035 -0.473 -0.814
H 0.600 1.416 0.041

Bonds of each atom but hydrogen, with their lengths:
N2: C6 1.155
C5: C6 1.466, C11 1.538, C12 1.527, H13 1.092
C6: N2 1.155, C5 1.466
N7: C8 1.155
C8: N7 1.155, C11 1.462
Cl9: C12 1.776
C11: H3 1.087, C5 1.538, C8 1.462, H10 1.088
C12: H1 1.087, H4 1.085, C5 1.527, Cl9 1.776

Triple bonds: N2#C6, N7#C8

SMILES: N#CC[C@@H](C#N)CCl

Atoms in the order of the SMILES: N7, C8, C11, C5, C6, N2, C12, Cl9


17
C6H8ClNO
N 0.550 1.401 -0.274
O -0.424 -0.399 0.750
C 3.039 -1.038 -0.493
Cl -3.010 1.462 0.152
H -1.244 -1.958 -0.349
C 1.749 1.077 0.504
C -0.445 0.629 -0.123
C 2.454 -0.089 -0.033
H -1.161 -2.148 1.409
H 1.499 0.890 1.550
H 2.409 1.939 0.461
H -2.051 0.031 -1.441
C -1.685 0.908 -0.915
H -1.467 1.706 -1.612
H 3.558 -1.872 -0.894
H -2.395 -1.084 0.705
C -1.376 -1.452 0.606

Bonds of each atom but hydrogen, with their lengths:
N1: C6 1.466, C7 1.268
O2: C7 1.349, C17 1.427
C3: C8 1.206, H15 1.061
Cl4: C13 1.789
C6: N1 1.466, C8 1.465, H10 1.092, H11 1.087
C7: N1 1.268, O2 1.349, C13 1.498
C8: C3 1.206, C6 1.465
C13: Cl4 1.789, C7 1.498, H12 1.086, H14 1.082
C17: O2 1.427, H5 1.089, H9 1.084, H16 1.088

Double bond: N1=C7
Triple bond: C3#C8

SMILES: C#CC/N=C(/CCl)OC

Atoms in the order of the SMILES: C3, C8, C6, N1, C7, C13, Cl4, O2, C17